# Calculated conformers (isolated molecules, atoms numbered as in the SMILES, hydrogens last, ±0.4 kJ/mol)

## CCCCOC(C)=O

conformer: shape | energy above the lowest (kJ/mol)
1: C1-C2-C3-C4 -178°; C2-C3-C4-O5 -64°; C3-C4-O5-C6 179°; C4-O5-C6-C7 -180° | 0.00
2: C1-C2-C3-C4 179°; C2-C3-C4-O5 -177°; C3-C4-O5-C6 -84°; C4-O5-C6-C7 179° | 0.46
3: C1-C2-C3-C4 180°; C2-C3-C4-O5 -180°; C3-C4-O5-C6 -180°; C4-O5-C6-C7 180° | 0.71
4: C1-C2-C3-C4 178°; C2-C3-C4-O5 60°; C3-C4-O5-C6 85°; C4-O5-C6-C7 -180° | 0.72
5: C1-C2-C3-C4 -60°; C2-C3-C4-O5 -60°; C3-C4-O5-C6 178°; C4-O5-C6-C7 -180° | 1.63

## CC(C)(CCN)c1ccncc1

1: C1-C2-C4-C5 -63°; C2-C4-C5-N6 -178°; C4-C5-N6-H23 -177°; C1-C2-C7-C8 180° | 0.00
2: C1-C2-C4-C5 -176°; C2-C4-C5-N6 177°; C4-C5-N6-H23 -176°; C1-C2-C7-C8 64° | 0.77
3: C1-C2-C4-C5 172°; C2-C4-C5-N6 66°; C4-C5-N6-H23 -61°; C1-C2-C7-C8 -117° | 4.25
4: C1-C2-C4-C5 168°; C2-C4-C5-N6 68°; C4-C5-N6-H23 66°; C1-C2-C7-C8 124° | 4.26
5: C1-C2-C4-C5 61°; C2-C4-C5-N6 180°; C4-C5-N6-H23 58°; C1-C2-C7-C8 52° | 5.41

## C=C[C@@H](CC)C[C@@H](C=C)Cc1ccccc1

1: C1-C2-C3-C4 114°; C2-C3-C4-C5 -175°; C2-C3-C6-C7 58°; C3-C6-C7-C8 60°; C6-C7-C8-C9 113° | 0.00
2: C1-C2-C3-C4 120°; C2-C3-C4-C5 -62°; C2-C3-C6-C7 64°; C3-C6-C7-C8 69°; C6-C7-C8-C9 16° | 0.21
3: C1-C2-C3-C4 117°; C2-C3-C4-C5 -171°; C2-C3-C6-C7 65°; C3-C6-C7-C8 70°; C6-C7-C8-C9 14° | 1.10
4: C1-C2-C3-C4 -111°; C2-C3-C4-C5 69°; C2-C3-C6-C7 70°; C3-C6-C7-C8 68°; C6-C7-C8-C9 115° | 2.71
5: C1-C2-C3-C4 116°; C2-C3-C4-C5 -65°; C2-C3-C6-C7 57°; C3-C6-C7-C8 56°; C6-C7-C8-C9 109° | 3.00

## CNc1ccc(Cl)c2cc3cc(Br)ccc3cc12

1: C1-N2-C3-C4 10° | 0.00
2: C1-N2-C3-C4 105° | 12.28

## O[C@@H]1C[C@@H]2CCCN[C@@H]2[C@H](S[C@H]2CCc3ccccc3C2)C1

1: H23-O1-C2-C3 177°; C9-C10-S11-C12 93°; C10-S11-C12-C13 -175°; O1 on C2 equatorial; C5 on C4 equatorial; N8 on C9 axial; S11 on C10 equatorial; C3 on C4 axial; C10 on C9 equatorial | 0.00
2: H23-O1-C2-C3 72°; C9-C10-S11-C12 62°; C10-S11-C12-C13 67°; hydrogen bond O1-H···N8 1.85 Å | 10.06
3: H23-O1-C2-C3 71°; C9-C10-S11-C12 59°; C10-S11-C12-C13 61°; hydrogen bond O1-H···N8 1.85 Å | 10.18
4: H23-O1-C2-C3 178°; C9-C10-S11-C12 168°; C10-S11-C12-C13 -178°; O1 on C2 equatorial; C5 on C4 equatorial; N8 on C9 axial; S11 on C10 equatorial; C3 on C4 axial; C10 on C9 equatorial | 12.71
5: H23-O1-C2-C3 -57°; C9-C10-S11-C12 165°; C10-S11-C12-C13 105°; O1 on C2 equatorial; C5 on C4 equatorial; N8 on C9 axial; S11 on C10 equatorial; C3 on C4 axial; C10 on C9 equatorial | 15.98